Isomers (computed, gas phase, 298.15 K, ±0.02 eV)

C7H15BrOS

| isomer | enthalpy above the lowest of these (eV) |
| --- | --- |
| C[S@@](=O)[C@H](Br)CC(C)(C)C | 0.000 |
| CC(C)CC[C@@H](Br)[S@](C)=O | 0.029 |

C8H13NO3

| isomer | enthalpy above the lowest of these (eV) |
| --- | --- |
| O=CN(CCC(=O)O)CC1CC1 | 0.000 |
| C=CCCN(C=O)COC(C)=O | 0.015 |
| CC(=O)OCN(C=O)CC1CC1 | 0.284 |